Calculated vibrations (gas phase, harmonic)

COc1c(F)cccc1S(C)(=O)=O, C8H9FO3S:

Harmonic vibrations (cm^-1): 73, 83, 126, 145, 150, 174, 213, 232, 266, 284, 295, 319, 349, 408, 463, 494, 533, 568, 585, 593, 640, 762, 779, 808, 825, 911, 934, 982, 990, 998, 1034, 1089, 1163, 1178, 1183, 1209, 1227, 1267, 1302, 1312, 1350, 1373, 1456, 1466, 1472, 1496, 1504, 1510, 1523, 1631, 1646, 3050, 3062, 3136, 3167, 3168, 3186, 3203, 3215, 3223
Zero-point energy: 429 kJ/mol
Entropy at 298.15 K (vibrations below 60 cm^-1 counted as 60): 458.3 J/(mol K)
Rotational constants (GHz): 1.147, 0.620, 0.454

CC(=O)C[C@H]1C[C@H]2CCO[C@@]2(C)C1, C11H18O2:

Harmonic vibrations (cm^-1): 32, 52, 91, 98, 110, 149, 228, 253, 275, 285, 293, 349, 418, 426, 468, 475, 526, 560, 625, 631, 643, 763, 815, 843, 871, 891, 896, 911, 935, 959, 966, 979, 1008, 1029, 1045, 1066, 1089, 1108, 1128, 1147, 1175, 1186, 1205, 1213, 1224, 1240, 1274, 1276, 1284, 1298, 1330, 1335, 1348, 1362, 1373, 1387, 1396, 1413, 1420, 1454, 1475, 1486, 1486, 1492, 1492, 1501, 1505, 1527, 1773, 2984, 3000, 3011, 3026, 3034, 3038, 3043, 3052, 3058, 3074, 3090, 3110, 3113, 3114, 3117, 3120, 3122, 3163
Zero-point energy: 722 kJ/mol
Entropy at 298.15 K (vibrations below 60 cm^-1 counted as 60): 471.0 J/(mol K)
Rotational constants (GHz): 1.749, 0.415, 0.398

CC(=O)C[C@H]1C[C@@H]2CCO[C@]2(C)C1, C11H18O2:

Harmonic vibrations (cm^-1): 25, 51, 85, 96, 111, 162, 228, 244, 266, 274, 293, 360, 406, 417, 436, 474, 544, 584, 612, 632, 675, 780, 807, 832, 846, 873, 904, 920, 937, 952, 966, 987, 1001, 1022, 1055, 1068, 1092, 1118, 1120, 1155, 1170, 1190, 1198, 1221, 1237, 1246, 1258, 1276, 1290, 1314, 1320, 1324, 1355, 1361, 1379, 1386, 1397, 1408, 1421, 1454, 1475, 1478, 1486, 1493, 1498, 1499, 1504, 1527, 1773, 2993, 3010, 3014, 3021, 3031, 3043, 3044, 3055, 3061, 3070, 3101, 3108, 3109, 3112, 3113, 3116, 3118, 3163
Zero-point energy: 722 kJ/mol
Entropy at 298.15 K (vibrations below 60 cm^-1 counted as 60): 471.8 J/(mol K)
Rotational constants (GHz): 1.750, 0.439, 0.398

CC(=O)Oc1nc2ccc(C(N)=O)cc2[nH]1, C10H9N3O3:

Harmonic vibrations (cm^-1): 39, 49, 61, 87, 107, 109, 193, 205, 273, 283, 311, 366, 371, 387, 439, 462, 522, 542, 556, 563, 603, 613, 629, 649, 721, 740, 752, 768, 786, 841, 844, 915, 940, 959, 966, 1019, 1067, 1073, 1097, 1106, 1154, 1194, 1242, 1264, 1311, 1319, 1368, 1387, 1414, 1471, 1478, 1486, 1491, 1534, 1579, 1625, 1631, 1681, 1751, 1813, 3069, 3145, 3189, 3190, 3212, 3214, 3601, 3646, 3734
Zero-point energy: 492 kJ/mol
Entropy at 298.15 K (vibrations below 60 cm^-1 counted as 60): 495.9 J/(mol K)
Rotational constants (GHz): 1.692, 0.237, 0.209

CC(C)c1cccc(OCS(C)(=O)=O)c1, C11H16O3S:

Harmonic vibrations (cm^-1): 26, 36, 44, 60, 113, 148, 171, 187, 220, 236, 251, 263, 288, 303, 325, 344, 352, 450, 463, 470, 492, 542, 549, 570, 635, 695, 713, 715, 790, 802, 872, 892, 906, 931, 935, 956, 972, 975, 987, 1008, 1018, 1094, 1097, 1109, 1141, 1169, 1176, 1182, 1216, 1257, 1295, 1302, 1338, 1350, 1354, 1356, 1377, 1386, 1404, 1424, 1455, 1465, 1465, 1483, 1493, 1498, 1510, 1513, 1532, 1640, 1654, 3031, 3034, 3036, 3053, 3064, 3106, 3112, 3114, 3117, 3128, 3171, 3179, 3179, 3195, 3211, 3214
Zero-point energy: 672 kJ/mol
Entropy at 298.15 K (vibrations below 60 cm^-1 counted as 60): 524.4 J/(mol K)
Rotational constants (GHz): 0.832, 0.345, 0.275

N#C[C@H]1CCCC[C@H](O)C1, C8H13NO:

Harmonic vibrations (cm^-1): 93, 111, 134, 188, 249, 274, 300, 312, 329, 384, 438, 452, 526, 616, 679, 735, 775, 842, 868, 894, 942, 967, 1030, 1044, 1049, 1084, 1113, 1141, 1171, 1191, 1231, 1233, 1253, 1283, 1312, 1332, 1349, 1354, 1371, 1387, 1403, 1412, 1413, 1456, 1487, 1492, 1496, 1510, 1514, 2286, 2995, 3024, 3038, 3043, 3047, 3048, 3060, 3071, 3075, 3088, 3097, 3105, 3842
Zero-point energy: 533 kJ/mol
Entropy at 298.15 K (vibrations below 60 cm^-1 counted as 60): 400.3 J/(mol K)
Rotational constants (GHz): 1.718, 1.159, 0.947